Relaxed molecules, computed positions (Å). Atoms in the order of the SMILES, hydrogens last

20
C7H10O3
C -0.828 2.091 0.495
O -0.391 1.296 -0.609
C -1.244 0.238 -0.880
C -2.041 0.354 -1.928
O -2.743 0.441 -2.857
C -1.146 -1.022 -0.075
C 0.295 -1.525 -0.033
C 1.169 -0.657 0.857
C 2.546 -0.333 0.355
O 0.764 -0.272 1.933
H -0.089 2.877 0.615
H -0.874 1.497 1.408
H -1.803 2.529 0.280
H -1.485 -0.857 0.949
H -1.798 -1.777 -0.517
H 0.714 -1.587 -1.037
H 0.323 -2.529 0.400
H 3.065 -1.247 0.063
H 3.112 0.192 1.117
H 2.453 0.287 -0.537

Bonds of each atom but hydrogen, with their lengths:
C1: O2 1.429, H11 1.086, H12 1.090, H13 1.090
O2: C1 1.429, C3 1.386
C3: O2 1.386, C4 1.322, C6 1.498
C4: C3 1.322, O5 1.168
O5: C4 1.168
C6: C3 1.498, C7 1.527, H14 1.091, H15 1.091
C7: C6 1.527, C8 1.520, H16 1.090, H17 1.094
C8: C7 1.520, C9 1.501, O10 1.212
C9: C8 1.501, H18 1.091, H19 1.085, H20 1.090
O10: C8 1.212

Double bonds: C3=C4, C4=O5, C8=O10

SMILES: COC(=C=O)CCC(C)=O


31
C13H13NO4
C 0.254 -1.530 -1.800
C -0.930 -1.302 -2.379
C -1.926 -0.310 -1.843
O -1.429 0.387 -0.710
C -0.641 1.448 -1.002
C 0.187 2.032 -0.124
C 0.480 1.650 1.254
C -0.169 0.606 1.930
C 0.177 0.284 3.235
C 1.171 1.014 3.868
N 1.537 0.673 5.244
O 0.940 -0.250 5.779
O 2.418 1.333 5.777
C 1.828 2.060 3.237
C 1.475 2.367 1.934
C -1.378 -2.023 -3.601
C -0.486 -3.068 -4.219
O -2.466 -1.755 -4.077
H 0.554 -0.997 -0.910
H 0.944 -2.253 -2.208
H -2.216 0.393 -2.627
H -2.829 -0.824 -1.522
H -0.732 1.830 -2.013
H 0.718 2.893 -0.504
H -0.947 0.049 1.435
H -0.313 -0.517 3.765
H 2.594 2.607 3.763
H 1.981 3.178 1.426
H -0.293 -3.871 -3.509
H -0.981 -3.468 -5.098
H 0.473 -2.637 -4.502

Bonds of each atom but hydrogen, with their lengths:
C1: C2 1.338, H19 1.080, H20 1.079
C2: C1 1.338, C3 1.504, C16 1.488
C3: C2 1.504, O4 1.420, H21 1.092, H22 1.087
O4: C3 1.420, C5 1.353
C5: O4 1.353, C6 1.341, H23 1.085
C6: C5 1.341, C7 1.460, H24 1.081
C7: C6 1.460, C8 1.403, C15 1.402
C8: C7 1.403, C9 1.388, H25 1.077
C9: C8 1.388, C10 1.386, H26 1.078
C10: C9 1.386, N11 1.464, C14 1.387
N11: C10 1.464, O12 1.223, O13 1.223
O12: N11 1.223
O13: N11 1.223
C14: C10 1.387, C15 1.384, H27 1.078
C15: C7 1.402, C14 1.384, H28 1.083
C16: C2 1.488, C17 1.507, O18 1.217
C17: C16 1.507, H29 1.089, H30 1.085, H31 1.089
O18: C16 1.217

Double bonds: C1=C2, C5=C6, N11=O12, C16=O18
Aromatic bonds: C7:C8, C7:C15, C8:C9, C9:C10, C10:C14, C14:C15

C5=C6 Z: O4 and C7 on the same side

SMILES: C=C(CO/C=C\c1ccc([N+](=O)[O-])cc1)C(C)=O